Deprotonation enthalpies of NC(=O)N1CCN(O)CC1 (calculated, isolated molecules, 298.15 K, from a machine-learned potential, ±0.5 kcal/mol)

| ion formed | atom | deprotonation enthalpy (kcal/mol) |
| --- | --- | --- |
| [NH-]C(=O)N1CCN(O)CC1 | N | 356.4 |
| NC(=O)N1CCN([O-])CC1 | O | 367.6 |